**Computed electron affinities of radicals (gas phase, 298.15 K, machine-learned potential, ±2 kJ/mol)**

radical	anion	electron affinity (kJ/mol)
O=[N+]([O-])C1=C[N]C([N+](=O)[O-])=N1	O=[N+]([O-])c1c[n-]c([N+](=O)[O-])n1	460.5